Calculated positions (Å) and forces (meV/Å, ±9), one bond to hydrogen stretched or pressed. Atoms in the order of the SMILES, hydrogens last

| molecule | bond | relaxed length (Å) | length (Å) | force on H, away from its neighbour (meV/Å) | energy above the relaxed shape (meV) |
| --- | --- | --- | --- | --- | --- |
| CC(=O)O/C=C(\CN)C1CC1 | C1–H13 | 1.087 | 1.000 | 3804 | 153 |

# CC(=O)O/C=C(\CN)C1CC1

C1: at (3.589, 1.849, 0.439); force (-1660, 2609, -1819)
C2: at (2.127, 1.825, 0.764); force (-36, 68, -50)
O3: at (1.506, 2.704, 1.294); force (-16, -15, 9)
O4: at (1.583, 0.642, 0.370); force (13, 5, 12)
C5: at (0.232, 0.454, 0.623); force (11, 8, 5)
C6: at (-0.370, -0.663, 0.218); force (0, 13, -3)
C7: at (0.358, -1.764, -0.509); force (26, -23, -11)
N8: at (0.053, -1.869, -1.939); force (12, 26, -16)
C9: at (-1.820, -0.871, 0.457); force (-36, 3, -4)
C10: at (-2.773, 0.258, 0.713); force (-6, -20, 8)
C11: at (-2.835, -0.478, -0.595); force (22, 19, 6)
H12: at (3.732, 1.657, -0.623); force (-33, 66, -24)
H13: at (4.053, 1.120, 0.943); force (1771, -2767, 1918)
H14: at (4.004, 2.812, 0.709); force (-45, 33, -45)
H15: at (-0.244, 1.263, 1.152); force (3, 3, 3)
H16: at (0.098, -2.720, -0.049); force (5, 7, 7)
H17: at (1.433, -1.637, -0.402); force (-21, -1, 0)
H18: at (-0.945, -1.973, -2.067); force (-5, -5, -2)
H19: at (0.309, -1.004, -2.400); force (-10, -21, 13)
H20: at (-2.049, -1.796, 0.973); force (3, -10, 8)
H21: at (-2.389, 1.266, 0.696); force (-1, 10, -6)
H22: at (-3.564, 0.088, 1.427); force (12, 2, -4)
H23: at (-2.461, 0.042, -1.464); force (-1, -2, -5)
H24: at (-3.667, -1.141, -0.774); force (-10, -4, -2)